Calculated bonds broken and formed (gas phase, 298.15 K, bond dissociation enthalpies in kJ/mol, machine-learned potential, ±2 kJ/mol):

NCc1ccc(Cl)o1 + N (ammonia) → Nc1ccc(Cl)o1 + CN (methylamine)
Broken: C-C in NCc1ccc(Cl)o1 441.8, N-H in N (ammonia) 448.6
Formed: C-N in Nc1ccc(Cl)o1 466.2, C-H in CN (methylamine) 387.8
ΔH = 890.4 - 854.0 = 36.4 kJ/mol

Nc1ccc(ON=O)o1 + C (methane) → CN (methylamine) + O=NOc1ccco1 (2-nitrosooxyfuran)
Broken: N-C in Nc1ccc(ON=O)o1 464.5, C-H in C (methane) 438.0
Formed: N-C in CN (methylamine) 352.4, C-H in O=NOc1ccco1 (2-nitrosooxyfuran) 501.8
ΔH = 902.5 - 854.2 = 48.3 kJ/mol

O=Cc1ccco1 (2-formylfuran) + Cl (hydrogen chloride) → O=C(Cl)c1ccco1 + [H][H] (hydrogen)
Broken: C-H in O=Cc1ccco1 (2-formylfuran) 381.9, Cl-H in Cl (hydrogen chloride) 431.1
Formed: C-Cl in O=C(Cl)c1ccco1 350.6, H-H in [H][H] (hydrogen) 435.4
ΔH = 813.0 - 786.0 = 27.0 kJ/mol